Proton affinities of NC(=O)C1COC([N+](=O)[O-])C1, calculated (isolated molecules, 298.15 K, ±2 kJ/mol)

ion formed: atom; proton affinity (kJ/mol)
NC(=[OH+])C1COC([N+](=O)[O-])C1: O; 880